Geometry of Cc1ccc(C[P@@H]S(C)(=O)=O)cc1, C9H13O2PS (computed, isolated molecules, Å, at the energy minimum)

Rotational constants (GHz): 1.269, 0.366, 0.332

26
Cc1ccc(C[P@@H]S(C)(=O)=O)cc1
C 1.5976 1.1775 -1.2253
H -2.0902 -1.6669 -1.1012
C 1.6715 -1.4836 1.5720
S 2.9364 -1.0212 0.4246
O 4.2099 -1.2339 1.0595
C -3.8446 -0.1785 0.3547
H -4.5494 0.1727 -0.4001
C -1.6708 -0.7132 -0.8066
H 1.8620 -0.9861 2.5184
H -3.9762 -1.2544 0.4535
C -1.8622 1.3790 0.3350
C -0.3773 -0.3854 -1.2005
H 0.7029 -1.2094 1.1590
O 2.6431 -1.6708 -0.8276
C 0.1874 0.8344 -0.8320
H 1.7536 -2.5638 1.6773
H 0.2080 -1.0867 -1.7802
C -2.4348 0.1623 -0.0371
H -0.1466 2.6593 0.2515
H 1.9691 0.4978 -1.9893
H -4.1136 0.2887 1.3003
C -0.5710 1.7108 -0.0544
H -2.4332 2.0746 0.9364
H 1.6542 2.1996 -1.6066
P 2.7189 1.1300 0.2508
H 3.9552 1.1672 -0.4322